Conformers of CN1C[C@H](F)[C@H]2[C@@H](/N=N/c3ccccc3)[C@H]21 (calculated, gas phase, atoms numbered as in the SMILES, hydrogens last, ±0.4 kJ/mol)

conformer	shape	energy above the lowest (kJ/mol)
1	C6-C7-N8-N9 -150°; N8-N9-C10-C11 178°	0.0
2	C6-C7-N8-N9 -145°; N8-N9-C10-C11 17°	11.6